# Calculated electron affinities of radicals (gas phase, 298.15 K, from a machine-learned potential, ±0.5 kcal/mol)

radical,anion,electron affinity (kcal/mol)
C=C[C](N=C=O)C(=O)O,C=C[C-](N=C=O)C(=O)O,48.2
C=CC(CC[O])N=C=O,C=CC(CC[O-])N=C=O,52.6
C=CC(N=C=O)C([O])=O,C=CC(N=C=O)C(=O)[O-],98.0